Geometry (calculated, gas phase, Å, at the energy minimum):

25
C7H13N2O2P
N -0.6107 1.0326 0.1196
H 2.1737 -3.2860 -0.7009
H 0.4360 -2.9670 -0.6410
O -1.8610 -0.7162 -1.5059
C -1.8732 1.3837 -0.3802
C 3.1465 -1.2324 1.3296
H 0.3606 -1.3124 2.3471
H -0.8419 4.0695 -2.3249
C 1.3716 -2.8676 -0.0933
C -0.5511 0.1713 1.2138
C -1.8555 2.4961 -1.3852
H -1.3457 0.3276 1.9350
H 0.1142 3.1539 -1.0307
N -2.5671 0.1868 -1.0992
P 1.7004 -1.0871 0.2080
C -0.8003 3.2776 -1.5926
H 3.4078 -0.2498 1.7184
O -3.7792 0.2622 -1.2155
H -2.5690 1.5946 0.4309
H 1.3019 -3.4276 0.8403
H 0.0749 0.8215 -0.5949
H 3.9987 -1.6152 0.7687
H -2.7770 2.6349 -1.9344
C 0.4026 -0.7474 1.4220
H 2.9427 -1.9037 2.1651
SMILES: C=C[C@H](N/C=C\P(C)C)[N+](=O)[O-]

35
C10H22NPSi
H -1.3664 -5.0226 0.0285
P 0.0201 -3.0296 0.1079
N 0.4992 0.0393 -0.3989
H -0.9631 2.2396 3.0272
C -1.0087 -4.3096 -0.7141
H -0.5037 0.6526 2.4261
H -1.5208 4.1342 0.1805
C -0.4691 4.1632 0.4668
C -0.8977 1.6255 2.1276
H 1.0441 -2.7715 -2.1877
H 2.0218 3.0719 2.3824
H 2.2399 -3.4539 0.9922
H 1.1317 -4.7721 1.3884
H -1.4150 2.5098 -1.8597
H 2.5766 3.0657 0.7092
H 0.9001 1.8084 -1.3928
C 0.6990 -2.1956 -1.3357
C 0.7976 -0.8528 -1.4057
H 1.8263 -4.6584 -0.2428
H -1.8723 -3.8387 -1.1808
C 1.4427 -4.0842 0.6021
H 1.1807 -0.3781 -2.3029
C 0.1190 1.4021 -0.7375
Si 0.1802 2.4546 0.8487
C -1.2025 1.5325 -1.4374
H -0.0057 -0.3776 0.3715
H -0.4422 -4.8464 -1.4769
C -2.1172 0.5673 -1.5420
H 2.3577 1.5407 1.5686
H 0.0896 4.6300 -0.3461
H -1.9438 -0.4241 -1.1450
H -0.3801 4.8095 1.3414
C 1.9489 2.5420 1.4315
H -3.0570 0.7479 -2.0426
H -1.9100 1.4783 1.7482
SMILES: C=C[C@H](N/C=C\P(C)C)[Si](C)(C)C

33
C13H17ClNP
C -0.8280 0.9420 -1.6743
H 0.3925 -3.5423 -2.3811
C 1.5744 -1.8047 -2.2443
H -4.4196 0.2308 -0.1785
C -1.4382 0.8613 -0.4785
H 0.3233 0.1097 -3.1064
H 1.9698 1.2930 -0.6639
C 1.3359 -0.6618 -0.0711
H -2.8980 3.2653 2.0088
H -1.1585 1.6830 -2.3928
H 2.0024 -2.0836 2.9480
C 0.6458 -0.9986 -1.3820
H 3.1501 1.7618 1.4737
Cl 3.4499 0.1956 3.8188
H -1.1085 0.1377 0.2615
H -1.2714 3.3250 1.3233
H -4.8048 1.3877 1.0988
H -3.5457 0.1666 1.3652
H -0.2368 -1.6091 -1.1494
C 2.6439 -0.1369 2.3224
H 2.5064 -1.3193 -2.5137
C -3.9964 0.8307 0.6254
C -2.1220 2.6750 1.5216
H -1.8074 1.8771 2.1966
N 0.2487 0.1936 -2.1071
C 2.6475 0.8189 1.3165
H 0.8385 -2.5529 0.8117
C 1.3464 -1.6069 0.9519
C 1.9913 0.5499 0.1206
H 2.0206 -3.5965 -3.2550
P -2.7644 2.0074 -0.0683
C 1.3152 -3.0454 -2.6506
C 1.9971 -1.3541 2.1520
SMILES: C=C[C@H](N/C=C/P(C)C)c1ccc(Cl)cc1